Calculated positions (bohr) and forces (hartree/bohr, ±0.00018), distorted molecules. Atoms in the order of the SMILES, hydrogens last

COc1ccc(/C=C/C=N\[C@@H]2CO2)cc1

Energy above the relaxed shape: 0.0121 hartree

28
positions, forces
C -9.150 4.444 2.335 -0.0280 -0.0228 -0.0112
O -7.970 2.947 0.461 -0.0042 0.0009 -0.0091
C -5.537 2.255 0.795 -0.0035 0.0144 0.0233
C -4.423 0.845 -1.078 -0.0130 -0.0096 -0.0379
C -1.969 0.074 -0.919 0.0227 -0.0046 0.0174
C -0.504 0.631 1.271 -0.0455 0.0154 -0.0032
C 1.987 -0.193 1.584 0.0609 -0.0101 0.0168
C 3.450 -1.615 0.009 -0.0271 0.0111 -0.0011
C 5.980 -2.235 0.684 0.0156 -0.0236 -0.0251
N 7.620 -3.634 -0.471 -0.0085 -0.0027 -0.0169
C 7.111 -4.750 -2.911 -0.0081 0.0127 0.0041
C 8.070 -3.573 -5.235 -0.0163 -0.0003 0.0149
O 5.348 -3.607 -4.712 0.0200 -0.0025 0.0070
C -1.673 2.084 3.201 0.0130 -0.0059 -0.0129
C -4.135 2.919 2.928 -0.0065 0.0011 0.0098
H -9.300 3.392 4.077 0.0020 -0.0011 0.0083
H -8.251 6.192 2.608 0.0162 0.0232 0.0041
H -11.093 4.800 1.659 0.0115 -0.0026 0.0012
H -5.520 0.407 -2.800 0.0054 0.0030 0.0136
H -1.108 -1.032 -2.422 -0.0040 0.0034 0.0020
H 2.979 0.435 3.344 -0.0119 -0.0046 -0.0135
H 2.708 -2.277 -1.767 0.0009 -0.0018 -0.0013
H 6.674 -1.545 2.404 0.0055 0.0130 0.0275
H 6.935 -6.800 -2.856 0.0025 0.0041 0.0021
H 8.930 -1.704 -5.067 -0.0018 -0.0075 -0.0034
H 8.581 -4.815 -6.759 0.0051 0.0025 -0.0052
H -0.587 2.626 4.875 -0.0042 -0.0041 -0.0062
H -4.983 3.992 4.459 0.0013 -0.0009 -0.0049

FCC#CCCl

Energy above the relaxed shape: 0.0064 hartree

10
positions, forces
F -0.145 -0.256 5.468 0.0017 0.0000 -0.0098
C -1.469 0.817 3.428 -0.0196 0.0318 0.0529
C -0.400 0.196 1.064 0.0001 -0.0013 0.0007
C 0.435 -0.285 -0.970 0.0077 -0.0052 -0.0162
C 1.492 -0.875 -3.395 0.0186 -0.0192 -0.0166
Cl -0.138 0.577 -5.920 -0.0079 0.0057 -0.0061
H -1.424 2.948 3.829 -0.0025 -0.0300 -0.0111
H -3.428 0.128 3.688 0.0094 0.0056 -0.0085
H 3.450 -0.269 -3.606 -0.0022 0.0030 0.0064
H 1.523 -2.916 -3.842 -0.0053 0.0097 0.0081

CC(=O)/C=C/c1cccc(CO)c1

Energy above the relaxed shape: 0.1295 hartree

25
positions, forces
C -5.123 0.689 -6.178 0.0899 0.0346 -0.0648
C -5.261 2.668 -4.297 0.0630 -0.0984 0.0591
O -6.810 4.169 -4.333 -0.0880 0.1094 -0.0050
C -3.650 2.297 -1.850 -0.1236 0.1313 -0.0431
C -1.860 0.823 -1.794 0.1498 -0.0528 0.1146
C 0.129 0.711 0.558 -0.0365 -0.0419 -0.0468
C -0.011 2.164 2.726 -0.1367 0.0610 -0.1370
C 1.504 2.243 4.510 0.1294 -0.0378 0.1676
C 3.326 0.193 4.711 -0.0489 0.0250 -0.0466
C 3.287 -1.466 2.658 0.1080 -0.0224 0.0595
C 5.508 -3.500 2.553 -0.0625 0.0310 -0.0402
O 4.372 -5.664 1.605 0.0470 -0.0138 -0.0468
C 1.830 -1.317 0.621 -0.0442 0.0239 -0.0559
H -5.306 -1.080 -5.465 -0.0068 -0.0529 0.0241
H -2.914 0.824 -6.925 -0.0550 -0.0086 0.0120
H -6.330 1.008 -7.769 -0.0071 0.0032 -0.0057
H -4.091 3.950 -0.596 0.0089 -0.0250 -0.0029
H -1.317 -0.535 -3.026 0.0069 -0.0367 -0.0455
H -1.446 3.693 2.735 0.0038 -0.0119 -0.0047
H 1.222 3.509 6.152 0.0053 -0.0062 -0.0146
H 4.504 -0.101 6.260 0.0198 -0.0011 0.0213
H 7.008 -3.088 1.252 0.0040 0.0120 -0.0068
H 6.254 -3.704 4.310 0.0231 -0.0096 0.0552
H 3.208 -6.182 2.743 -0.0465 -0.0226 0.0424
H 2.056 -2.680 -0.943 -0.0030 0.0103 0.0106